Calculated forces (kcal/mol/Å, ±0.2) and positions (Å), distorted molecules. Atoms in the order of the SMILES, hydrogens last

**O[C@H](Cc1ccco1)C1CC1**

Energy above the relaxed shape: 14.5 kcal/mol

atom	Fx (kcal/mol/Å)	Fy (kcal/mol/Å)	Fz (kcal/mol/Å)	x (Å)	y (Å)	z (Å)
O1	-0.3	-0.5	0.8	1.147	-0.061	-1.586
C2	-5.3	3.1	-8.1	-0.014	0.266	-0.841
C3	-28.5	2.3	-62.6	-0.390	-0.859	0.128
C4	21.2	5.6	205.7	0.578	-1.022	1.119
C5	9.6	-6.3	-78.6	0.443	-0.905	2.600
C6	-19.5	3.2	-10.8	1.747	-1.128	3.153
C7	-3.4	0.4	-3.4	2.567	-1.349	2.101
O8	27.8	-7.8	-36.5	1.868	-1.284	0.931
C9	0.1	1.6	-0.8	-1.118	0.532	-1.817
C10	0.6	-0.3	-0.9	-2.213	1.480	-1.417
C11	0.0	0.0	0.7	-1.200	1.885	-2.455
H12	1.3	0.3	-0.6	1.818	-0.371	-0.971
H13	-0.1	-0.8	0.6	0.160	1.182	-0.259
H14	4.5	-0.9	4.4	-1.371	-0.647	0.554
H15	-5.3	0.4	-7.1	-0.464	-1.788	-0.442
H16	-0.9	0.1	-1.3	-0.468	-0.697	3.134
H17	-0.2	0.0	0.4	2.031	-1.124	4.189
H18	-0.9	0.0	-2.0	3.616	-1.559	2.009
H19	0.0	-0.1	0.1	-1.393	-0.318	-2.428
H20	0.1	0.3	0.4	-2.143	1.940	-0.443
H21	-0.3	-0.1	0.0	-3.217	1.263	-1.745
H22	-0.3	-0.3	-0.2	-0.448	2.606	-2.167
H23	-0.1	-0.1	-0.1	-1.522	1.945	-3.482

**CO/C=C\[C@H](O)c1ccc(N)cc1**

Energy above the relaxed shape: 13.3 kcal/mol

atom	Fx (kcal/mol/Å)	Fy (kcal/mol/Å)	Fz (kcal/mol/Å)	x (Å)	y (Å)	z (Å)
C1	7.7	49.0	8.9	1.194	-1.618	3.759
O2	-20.2	-53.0	27.2	0.683	-0.865	2.611
C3	22.3	59.6	-27.8	-0.563	-1.417	2.253
C4	29.3	13.5	21.5	-1.353	-0.681	1.455
C5	-2.4	-4.7	-10.0	-1.026	0.739	1.009
O6	-3.1	-68.0	23.2	-2.242	1.507	1.114
C7	-39.7	3.4	65.9	-0.444	0.709	-0.442
C8	80.7	-1.7	16.2	0.889	0.742	-0.609
C9	17.5	9.9	7.4	1.461	0.661	-1.884
C10	-46.2	-8.8	0.1	0.652	0.602	-3.001
N11	38.2	-0.3	-10.3	1.141	0.610	-4.286
C12	24.6	3.3	46.6	-0.757	0.551	-2.824
C13	-16.0	3.4	-49.9	-1.275	0.595	-1.517
H14	-11.8	-7.4	-0.9	2.194	-1.186	3.947
H15	-3.8	-10.3	-9.2	1.298	-2.674	3.590
H16	8.6	-5.0	-17.4	0.563	-1.427	4.661
H17	0.3	-17.2	8.9	-0.782	-2.417	2.527
H18	-26.2	-6.3	-12.7	-2.249	-1.130	1.144
H19	-0.7	-11.9	-6.1	-0.292	1.213	1.680
H20	10.2	58.3	-30.9	-2.094	2.297	0.683
H21	-28.7	-0.5	-30.9	1.600	0.792	0.288
H22	-13.1	-3.4	3.0	2.551	0.737	-2.014
H23	-9.4	5.6	-3.0	2.099	0.269	-4.339
H24	-8.1	-3.4	-2.1	0.579	0.174	-4.987
H25	-11.4	-1.1	-20.7	-1.421	0.494	-3.641
H26	1.3	-3.0	2.9	-2.351	0.611	-1.394

**C=C[C@H](O)/C=C/Cl**

Energy above the relaxed shape: 20.2 kcal/mol

atom	Fx (kcal/mol/Å)	Fy (kcal/mol/Å)	Fz (kcal/mol/Å)	x (Å)	y (Å)	z (Å)
C1	-2.1	76.8	-31.6	2.125	-1.087	-0.267
C2	7.6	-2.1	26.8	0.912	-0.834	0.197
C3	15.6	9.0	-12.5	0.219	0.490	0.178
O4	18.9	-11.3	-2.6	-0.186	0.981	1.450
C5	-148.8	21.1	13.4	-0.949	0.337	-0.662
C6	108.9	-58.8	-158.6	-2.263	0.627	-0.131
Cl7	7.6	3.1	3.3	-3.694	0.373	-1.077
H8	21.1	-53.3	5.2	2.592	-1.993	-0.238
H9	-8.4	-14.9	13.3	2.665	-0.285	-0.824
H10	-10.7	-6.7	3.5	0.405	-1.611	0.734
H11	8.5	-1.7	5.7	0.842	1.236	-0.334
H12	-7.0	2.9	4.9	0.633	0.988	1.957
H13	9.2	5.1	12.1	-0.921	-0.002	-1.705
H14	-20.3	30.7	117.0	-2.413	0.816	0.808

**C[Si](C)(C)/C=C/OCS(C)(=O)=O**

Energy above the relaxed shape: 189.8 kcal/mol

atom	Fx (kcal/mol/Å)	Fy (kcal/mol/Å)	Fz (kcal/mol/Å)	x (Å)	y (Å)	z (Å)
C1	2.4	-215.6	-250.8	2.542	-0.676	1.059
Si2	141.4	-97.1	36.8	0.893	-1.617	1.105
C3	-289.3	163.0	-115.2	1.058	-3.180	0.088
C4	-96.6	124.8	-5.1	1.016	-2.249	2.824
C5	-22.2	124.0	-53.3	-0.485	-0.743	0.759
C6	8.3	82.4	-14.4	-0.386	0.501	0.276
O7	118.6	-22.4	3.6	-1.719	1.467	0.113
C8	-64.7	-61.9	2.4	-1.254	2.816	-0.367
S9	-87.8	38.2	-89.8	-0.912	2.648	-2.119
C10	9.1	32.6	142.4	-2.540	1.715	-2.878
O11	-9.0	25.2	16.1	0.235	1.804	-2.405
O12	36.2	-73.9	34.4	-1.135	4.046	-2.678
H13	-27.6	-0.9	16.6	3.535	-1.193	1.022
H14	-9.8	-17.4	75.4	2.624	-0.302	-0.221
H15	12.3	245.2	140.1	2.570	0.109	1.475
H16	-2.8	-31.0	58.0	1.079	-2.828	-1.067
H17	63.5	43.0	-25.4	0.001	-3.844	0.346
H18	223.0	-168.3	70.0	1.727	-3.711	0.324
H19	-83.6	-45.5	11.8	0.349	-2.848	3.294
H20	155.1	-82.4	23.4	1.732	-2.798	3.112
H21	8.5	8.1	-11.8	0.982	-1.451	3.589
H22	-88.5	-33.8	26.3	-1.417	-0.882	1.078
H23	-72.6	-42.2	9.6	0.654	1.131	0.030
H24	46.6	12.3	-12.1	-2.272	3.296	-0.188
H25	-4.8	4.6	24.8	-0.304	3.213	-0.032
H26	7.3	31.1	-44.3	-2.698	0.791	-2.194
H27	13.1	-17.1	-61.1	-2.292	1.735	-3.864
H28	14.0	-25.0	-8.5	-3.291	2.522	-2.636

**O[C@@H](Cc1cccs1)[C@H](O)c1ccco1**

Energy above the relaxed shape: 161.3 kcal/mol

atom	Fx (kcal/mol/Å)	Fy (kcal/mol/Å)	Fz (kcal/mol/Å)	x (Å)	y (Å)	z (Å)
O1	-99.8	-111.1	-30.9	2.752	0.756	-0.796
C2	37.2	76.5	-35.7	1.664	0.305	0.295
C3	-25.7	-258.4	84.8	0.564	1.583	0.246
C4	-26.6	37.9	-161.8	-0.316	1.415	-0.785
C5	260.5	50.8	196.7	-0.058	1.870	-2.168
C6	-44.8	49.3	-198.6	-1.005	1.846	-2.995
C7	-96.8	-80.1	118.8	-2.026	1.271	-2.523
S8	-9.1	17.7	-41.7	-1.869	0.757	-0.783
C9	52.7	22.7	-98.2	1.140	-1.185	0.275
O10	103.7	-32.3	57.8	0.639	-1.604	-1.089
C11	108.2	24.9	46.5	0.178	-1.433	1.284
C12	-134.7	-82.1	-250.0	-0.899	-2.080	1.412
C13	-122.1	-6.9	157.9	-1.353	-2.059	2.626
C14	60.1	-1.9	36.0	-0.471	-1.390	3.358
O15	5.7	49.5	18.3	0.613	-1.163	2.549
H16	52.0	59.4	23.4	2.282	0.058	-1.458
H17	-16.5	-12.7	30.2	2.385	0.529	1.063
H18	101.7	163.9	22.8	1.083	2.329	0.433
H19	-11.1	26.1	1.7	0.116	1.189	1.180
H20	-79.1	-36.8	8.1	1.080	2.399	-2.334
H21	6.1	-7.9	27.3	-1.015	2.228	-4.048
H22	-71.1	-12.0	-39.8	-2.970	1.116	-2.814
H23	6.8	-3.3	13.4	2.019	-1.810	0.328
H24	-107.0	61.3	-23.7	-0.098	-1.112	-1.093
H25	33.0	12.1	77.5	-1.476	-2.395	0.349
H26	23.8	-3.5	-22.8	-2.340	-2.313	3.086
H27	-7.1	-3.2	-18.3	-0.309	-1.174	4.422

**N[SiH2]OCBr**

Energy above the relaxed shape: 59.2 kcal/mol

atom	Fx (kcal/mol/Å)	Fy (kcal/mol/Å)	Fz (kcal/mol/Å)	x (Å)	y (Å)	z (Å)
N1	-10.2	43.6	57.6	-1.448	-1.287	-0.174
Si2	-66.5	-219.2	-31.2	0.123	-0.940	0.301
O3	98.0	152.1	-131.7	0.753	0.054	-0.576
C4	73.5	128.3	54.0	0.846	1.364	-0.412
Br5	-12.0	-3.2	-11.5	-0.852	2.354	-0.224
H6	3.6	-17.3	-17.8	-2.171	-0.725	0.288
H7	-15.7	-24.9	-27.8	-1.732	-1.913	-0.853
H8	5.9	34.0	122.8	0.224	-0.639	1.542
H9	-14.5	15.8	15.4	0.956	-2.183	-0.112
H10	-49.5	-71.8	31.8	1.556	2.141	-1.142
H11	-12.5	-37.4	-61.6	1.246	1.739	0.699

**CC/C(O)=C/C(=O)C[Si](C)(C)C**

Energy above the relaxed shape: 153.2 kcal/mol

atom	Fx (kcal/mol/Å)	Fy (kcal/mol/Å)	Fz (kcal/mol/Å)	x (Å)	y (Å)	z (Å)
C1	-58.7	-117.8	-65.8	1.141	2.652	-3.168
C2	160.6	51.7	-163.1	2.041	1.967	-2.230
C3	-183.6	-50.8	328.8	1.667	1.795	-1.022
O4	37.7	-32.4	-1.6	1.107	2.927	-0.355
C5	-22.1	266.8	74.2	1.373	0.532	-0.293
C6	-85.1	27.8	-53.6	0.891	0.562	1.117
O7	71.0	-46.8	-21.8	0.235	1.558	1.647
C8	-1.9	8.5	86.9	0.570	-0.804	1.563
Si9	-58.2	-20.3	1.7	-1.083	-1.510	1.155
C10	41.8	82.5	75.7	-1.273	-3.290	1.861
C11	176.3	81.9	100.8	-2.477	-0.436	1.738
C12	265.9	71.5	0.1	-1.475	-1.657	-0.616
H13	-21.0	37.4	23.9	0.719	3.539	-2.862
H14	23.2	60.8	3.8	0.326	1.754	-3.320
H15	10.9	3.0	4.7	1.524	2.753	-4.181
H16	-12.6	20.5	-21.0	2.566	1.015	-2.489
H17	-3.5	-25.6	-9.5	2.855	2.766	-2.056
H18	-1.1	-6.2	-48.2	0.893	2.700	0.644
H19	72.9	-180.0	-84.3	1.711	-0.199	-0.741
H20	4.9	-8.4	-44.6	0.522	-0.762	2.737
H21	24.3	-13.2	-3.9	1.259	-1.549	1.255
H22	-49.2	-22.5	-12.1	-2.204	-3.698	1.723
H23	34.6	-37.2	-25.4	-0.493	-3.861	1.509
H24	-12.9	-1.7	-37.3	-1.060	-3.237	3.001
H25	-172.8	-59.7	-38.8	-3.371	-0.662	1.578
H26	-4.7	-4.1	-36.9	-2.382	-0.360	2.897
H27	8.8	-13.7	-4.3	-2.396	0.638	1.468
H28	-57.3	46.3	29.6	-0.469	-2.434	-1.082
H29	-165.8	-95.4	-69.0	-2.175	-2.154	-0.962
H30	-22.3	-22.8	11.0	-1.172	-0.713	-1.172

**C=C(O)CC(C)=O**

Energy above the relaxed shape: 83.2 kcal/mol

atom	Fx (kcal/mol/Å)	Fy (kcal/mol/Å)	Fz (kcal/mol/Å)	x (Å)	y (Å)	z (Å)
C1	-0.9	-2.6	4.4	1.527	1.886	0.364
C2	1.0	0.1	-19.1	0.408	1.384	-0.158
O3	4.6	2.3	7.9	-0.105	1.871	-1.317
C4	25.2	42.3	87.1	-0.394	0.302	0.512
C5	-117.5	82.2	-328.5	-0.566	-0.921	-0.081
C6	26.0	-94.1	66.7	-0.468	-2.244	0.111
O7	52.7	-23.8	144.6	-1.102	-0.658	-1.546
H8	-0.1	0.5	-0.3	1.897	1.522	1.309
H9	-0.9	0.0	-0.2	2.061	2.675	-0.143
H10	-2.8	-10.5	0.4	-0.668	1.181	-1.701
H11	-0.3	-1.8	0.4	-1.366	0.709	0.808
H12	7.3	25.2	23.3	0.115	-0.040	1.409
H13	2.9	-19.8	11.3	-1.034	-2.378	1.034
H14	-3.3	17.8	-7.4	-0.766	-2.984	-0.625
H15	6.2	-17.5	9.5	0.586	-2.366	0.361